**Calculated geometry (isolated molecules, Å, at the energy minimum)**

32
C10H9F3N4O4S2
N 0.7411 -5.1733 -0.0807
C 0.1955 1.3692 2.4566
H -0.6746 0.2059 -1.8955
O -2.2374 -1.3456 -0.8414
C 2.0071 2.3650 -0.7040
H 1.6823 -5.5227 -1.8966
C -0.7487 0.9536 -1.1130
C 0.8207 -2.8120 -0.5359
H 2.3156 0.3742 -0.1990
S 1.9570 1.4451 1.9350
H -2.5917 1.7644 1.4007
C 0.1791 0.7102 0.0876
O -0.2127 -1.3182 1.4199
F 1.2425 3.4398 -0.4849
C 1.2876 -4.7919 -1.2082
H -0.3860 2.5898 0.8456
H 0.0189 2.1909 3.1456
C 1.6452 1.1597 0.1451
F 1.8883 2.0588 -2.0037
N 1.3621 -3.4649 -1.5195
F 3.2716 2.7222 -0.4926
S 0.2474 -3.8229 0.7285
C -2.1353 0.9826 -0.4496
C 0.1796 -0.7812 0.4271
H -0.0163 0.4165 2.9274
O -4.0980 -0.2682 -0.5390
N -1.9214 1.1432 0.9746
C -0.5323 1.5461 1.1426
H -0.5553 1.9354 -1.5389
N -2.8858 -0.3310 -0.6420
H -2.8083 1.7164 -0.8878
O 0.7621 -1.4569 -0.6040
SMILES: O=C(Oc1ncns1)[C@@]12C[C@@H]([N+](=O)[O-])N[C@H]1CS[C@@H]2C(F)(F)F

32
C10H9F3N4O4S2
H 2.4420 3.6058 4.6211
C -0.3719 -1.3396 0.5146
H -1.7045 -2.5920 -0.6763
S -2.9697 -0.7069 0.1496
N 0.8128 -1.9859 -0.0270
F -1.2083 2.5576 -1.2665
H -0.2512 -1.1555 1.5809
C 0.8658 -1.7486 -1.4332
O 1.7323 1.1503 -0.4617
C -1.7444 0.6270 -0.0707
C -1.7211 -2.0220 0.2489
N 3.3657 3.3792 2.7770
C 1.5075 2.0350 2.0523
C 2.3946 3.1777 3.6322
N 1.3145 2.4227 3.2761
S 2.9833 2.5962 1.3760
C -0.0561 -0.5493 -1.7025
H -0.9640 -0.8827 -2.1977
N 0.3880 -2.9476 -2.2675
F -2.3236 1.0684 -2.3505
H 1.8813 -1.6077 -1.7965
O 0.3109 -2.7604 -3.4674
O 0.1594 -4.0002 -1.6926
C -0.3796 -0.0291 -0.2940
C -2.1543 1.6112 -1.1479
O 0.5628 1.2579 1.4584
C 0.7621 0.8540 0.1743
H 0.9408 -2.9550 0.2260
H 0.4181 0.2001 -2.3259
H -1.7106 1.2144 0.8456
H -1.9887 -2.6937 1.0609
F -3.2935 2.2186 -0.8159
SMILES: O=C(Oc1ncns1)[C@@]12C[C@H]([N+](=O)[O-])N[C@@H]1CS[C@@H]2C(F)(F)F

22
C10H8N2OS
C 2.5343 -2.5331 -0.0986
H 3.2972 -3.2738 0.1227
N 0.2734 1.8315 -0.2235
C 2.0921 -0.2604 0.0943
C -0.2662 0.6015 0.0076
H 2.4718 -2.3739 -1.1787
O 2.8658 -1.3482 0.5601
C -1.9695 2.7307 -0.2626
C -2.5183 1.4987 -0.0230
C -2.1088 -0.9254 0.3674
H 2.3833 0.0002 -0.9291
C 0.0285 -1.7453 0.3457
H 2.3420 0.5859 0.7281
H -3.1718 -1.1130 0.4757
S 0.9601 -3.2231 0.4809
C -1.6570 0.3932 0.1167
C 0.6056 -0.5073 0.1505
H -2.5827 3.6115 -0.3807
H -0.1152 3.8072 -0.5346
H -3.5885 1.3614 0.0596
N -1.3125 -1.9565 0.4729
C -0.5637 2.8381 -0.3514
SMILES: c1cnc2c3c(ncc2c1)SCOC3

27
C14H12O
H 2.0153 -2.2281 3.8770
C 0.4399 -2.8316 0.4082
H 0.7160 -4.9172 0.8096
C -0.0423 0.7144 -2.0991
H -1.3218 2.6652 0.3603
H -0.6329 0.7407 1.7119
C -0.4515 0.7369 0.6460
H 1.7339 -4.5395 3.0346
H 0.1176 0.7284 -3.1675
C -1.7249 4.1559 -1.7270
C 1.1563 -1.3232 2.1365
H -0.0196 -3.0041 -0.5554
C 0.5875 -1.5233 0.8761
C 0.1552 -0.3732 0.0550
C 0.8477 -3.9111 1.1818
H 0.8382 -1.2112 -1.8013
C -1.0442 2.9733 -2.3688
C -0.6452 1.8240 -1.5031
H -1.0973 4.5853 -0.9466
H -1.9222 4.9011 -2.4904
O -0.8253 2.9521 -3.5637
H -2.6624 3.8483 -1.2642
C 0.3503 -0.3685 -1.3313
H 1.2969 -0.3153 2.5026
C 1.5681 -2.4020 2.9085
C -0.8481 1.8228 -0.1234
C 1.4147 -3.7000 2.4338
SMILES: CC(=O)c1ccc(-c2ccccc2)cc1

18
C6H8F2O2
C -0.3264 2.6788 -0.0729
H 0.8656 3.6506 1.3632
H 0.3875 4.6597 -0.1087
C 0.3458 3.7173 0.4168
O -0.4432 -1.1552 1.3553
C -0.4430 1.3815 0.6460
F 0.6030 -4.1666 -1.2471
H 0.4248 -1.5782 -1.7262
H -1.4762 1.1469 0.9003
H 0.1451 1.3742 1.5619
C 0.5634 -1.8960 -0.6959
F -1.3456 -3.2279 -0.9353
H -0.0642 -3.5819 0.5398
C -0.0143 -0.8872 0.2625
O 0.0449 0.3497 -0.2403
C -0.0608 -3.2502 -0.4950
H 1.6336 -1.9695 -0.5012
H -0.8399 2.7538 -1.0234
SMILES: C=CCOC(=O)CC(F)F

24
C7H8ClF3N2O3
N -2.0664 1.9516 1.2550
C 2.1920 1.7687 1.2544
O 1.0337 -2.5225 0.6545
O -0.8183 1.9282 1.8849
F 3.3080 1.4214 1.8492
N -0.0919 -0.3453 -0.7984
C -0.3642 -2.3818 0.5233
H -0.7852 -1.8461 1.3818
H -0.3247 -2.2317 -1.6047
H 0.5457 1.1583 -2.0997
C -0.7265 -1.6685 -0.7628
H -0.9499 0.3595 -2.6284
C -1.9408 1.1498 0.2316
H 1.4116 -1.6673 0.4257
H -1.8158 -1.6122 -0.8758
O 1.2179 0.9133 1.6998
F 2.3500 1.6811 -0.0605
H -0.7900 -3.3833 0.5171
C -0.0196 1.1124 1.1956
C -0.6400 0.5615 0.1235
C 0.0215 0.2066 -2.1475
H 0.6075 -0.4811 -2.7535
F 1.9066 3.0274 1.5454
Cl -3.2613 0.9000 -0.8104
SMILES: CN(CCO)c1c(Cl)noc1OC(F)(F)F